**Reaction enthalpies from bond strengths, calculated (gas phase, 298.15 K, bond dissociation enthalpies in kJ/mol, ±2 kJ/mol)**

CCC1CCN(C=O)C1 + hydrogen peroxide (OO) -> water (O) + CCC1CCN(C(=O)O)C1; broken H-C in CCC1CCN(C=O)C1 392.3, O-O in hydrogen peroxide (OO) 209.5; formed H-O in water (O) 496.4, C-O in CCC1CCN(C(=O)O)C1 455.6; ΔH 601.8 - 952.0 = -350.2 kJ/mol